Calculated conformers of CCCC(=O)NCc1ccccc1 (isolated molecules, atoms numbered as in the SMILES, hydrogens last, ±0.004 eV)

| conformer | shape | energy above the lowest (eV) |
| --- | --- | --- |
| 1 | C1-C2-C3-C4 64°; C2-C3-C4-O5 50°; C3-C4-N6-C7 176°; C4-N6-C7-C8 -91°; N6-C7-C8-C9 73° | 0.000 |
| 2 | C1-C2-C3-C4 -58°; C2-C3-C4-O5 106°; C3-C4-N6-C7 170°; C4-N6-C7-C8 -87°; N6-C7-C8-C9 -100° | 0.039 |
| 3 | C1-C2-C3-C4 179°; C2-C3-C4-O5 -10°; C3-C4-N6-C7 171°; C4-N6-C7-C8 -88°; N6-C7-C8-C9 76° | 0.043 |
| 4 | C1-C2-C3-C4 65°; C2-C3-C4-O5 44°; C3-C4-N6-C7 -179°; C4-N6-C7-C8 167°; N6-C7-C8-C9 -87° | 0.047 |
| 5 | C1-C2-C3-C4 -58°; C2-C3-C4-O5 115°; C3-C4-N6-C7 -175°; C4-N6-C7-C8 92°; N6-C7-C8-C9 -72° | 0.063 |